Computed conformers (gas phase, atoms numbered as in the SMILES, hydrogens last, ±0.004 eV)

O=CC1(C=O)C[C@@H]2SCCCC[C@H]2O[C@@H]1/C=N/c1nnno1:

| conformer | shape | relative energy (eV) |
| --- | --- | --- |
| 1 | O1-C2-C3-C4 89°; C2-C3-C4-O5 96°; O14-C15-C16-N17 -147°; C16-N17-C18-N19 -38°; C2 on C3 axial; C4 on C3 equatorial; S8 on C7 equatorial; C12 on C13 equatorial; C16 on C15 axial | 0.000 |
| 2 | O1-C2-C3-C4 95°; C2-C3-C4-O5 90°; O14-C15-C16-N17 -146°; C16-N17-C18-N19 -37°; C2 on C3 equatorial; C4 on C3 axial; S8 on C7 equatorial; C12 on C13 equatorial; C16 on C15 axial | 0.015 |
| 3 | O1-C2-C3-C4 95°; C2-C3-C4-O5 90°; O14-C15-C16-N17 -143°; C16-N17-C18-N19 34°; C2 on C3 equatorial; C4 on C3 axial; S8 on C7 equatorial; C12 on C13 equatorial; C16 on C15 axial | 0.021 |
| 4 | O1-C2-C3-C4 100°; C2-C3-C4-O5 -61°; O14-C15-C16-N17 -132°; C16-N17-C18-N19 29°; C2 on C3 axial; C4 on C3 equatorial; S8 on C7 equatorial; C12 on C13 equatorial; C16 on C15 axial | 0.044 |
| 5 | O1-C2-C3-C4 101°; C2-C3-C4-O5 -109°; O14-C15-C16-N17 -150°; C16-N17-C18-N19 35°; C2 on C3 equatorial; C4 on C3 axial; S8 on C7 equatorial; C12 on C13 equatorial; C16 on C15 axial | 0.078 |

O=CC1(C=O)C[C@@H]2SCCCC[C@H]2O[C@@H]1/C=N\c1nnno1:

| conformer | shape | relative energy (eV) |
| --- | --- | --- |
| 1 | O1-C2-C3-C4 -110°; C2-C3-C4-O5 -84°; O14-C15-C16-N17 42°; C16-N17-C18-N19 70°; C2 on C3 equatorial; C4 on C3 axial; S8 on C7 equatorial; C12 on C13 equatorial; C16 on C15 axial | 0.000 |
| 2 | O1-C2-C3-C4 -110°; C2-C3-C4-O5 -79°; O14-C15-C16-N17 34°; C16-N17-C18-N19 -117°; C2 on C3 equatorial; C4 on C3 axial; S8 on C7 equatorial; C12 on C13 equatorial; C16 on C15 axial | 0.082 |
| 3 | O1-C2-C3-C4 -110°; C2-C3-C4-O5 -83°; O14-C15-C16-N17 39°; C16-N17-C18-N19 73°; C2 on C3 equatorial; C4 on C3 axial; S8 on C7 equatorial; C12 on C13 equatorial; C16 on C15 axial | 0.083 |
| 4 | O1-C2-C3-C4 176°; C2-C3-C4-O5 -110°; O14-C15-C16-N17 136°; C16-N17-C18-N19 25°; C2 on C3 equatorial; C4 on C3 axial; S8 on C7 equatorial; C12 on C13 equatorial; C16 on C15 axial | 0.099 |
| 5 | O1-C2-C3-C4 119°; C2-C3-C4-O5 -7°; O14-C15-C16-N17 46°; C16-N17-C18-N19 64° | 0.224 |

O=CC1(C=O)C[C@@H]2SCCCC[C@H]2O[C@H]1/C=N/c1nnno1:

| conformer | shape | relative energy (eV) |
| --- | --- | --- |
| 1 | O1-C2-C3-C4 -49°; C2-C3-C4-O5 -167°; O14-C15-C16-N17 136°; C16-N17-C18-N19 29°; C2 on C3 axial; C4 on C3 equatorial; S8 on C7 equatorial; C12 on C13 equatorial; C16 on C15 equatorial | 0.000 |
| 2 | O1-C2-C3-C4 117°; C2-C3-C4-O5 27°; O14-C15-C16-N17 -180°; C16-N17-C18-N19 -33°; C2 on C3 axial; C4 on C3 equatorial; S8 on C7 equatorial; C12 on C13 equatorial; C16 on C15 equatorial | 0.028 |
| 3 | O1-C2-C3-C4 -168°; C2-C3-C4-O5 -50°; O14-C15-C16-N17 136°; C16-N17-C18-N19 -27°; C2 on C3 equatorial; C4 on C3 axial; S8 on C7 equatorial; C12 on C13 equatorial; C16 on C15 equatorial | 0.042 |
| 4 | O1-C2-C3-C4 -49°; C2-C3-C4-O5 -167°; O14-C15-C16-N17 133°; C16-N17-C18-N19 30°; C2 on C3 axial; C4 on C3 equatorial; S8 on C7 equatorial; C12 on C13 equatorial; C16 on C15 equatorial | 0.047 |
| 5 | O1-C2-C3-C4 112°; C2-C3-C4-O5 23°; O14-C15-C16-N17 -176°; C16-N17-C18-N19 -160°; C2 on C3 axial; C4 on C3 equatorial; S8 on C7 equatorial; C12 on C13 equatorial; C16 on C15 equatorial | 0.078 |

N#Cc1ccc(CC(F)F)cc1:

| conformer | shape | relative energy (eV) |
| --- | --- | --- |
| 1 | C5-C6-C7-C8 98°; C6-C7-C8-F9 66° | 0.000 |
| 2 | C5-C6-C7-C8 90°; C6-C7-C8-F9 59° | 0.015 |
| 3 | C5-C6-C7-C8 -180°; C6-C7-C8-F9 -60° | 0.099 |